Bond strengths (calculated, gas phase, 298.15 K, machine-learned potential, ±0.4 kcal/mol)

C1NC2COC2O1:

{"bond": "C-H", "radicals_formed": "C1N[C]2COC2O1 + hydrogen atom, [H]", "bond_dissociation_enthalpy_kcal_per_mol": 104.5}
{"bond": "C-H", "radicals_formed": "C1NC2CO[C]2O1 + hydrogen atom, [H]", "bond_dissociation_enthalpy_kcal_per_mol": 103.7}
{"bond": "C-H", "radicals_formed": "[CH]1NC2COC2O1 + hydrogen atom, [H]", "bond_dissociation_enthalpy_kcal_per_mol": 96.5}
{"bond": "C-H", "radicals_formed": "[CH]1OC2OCNC12 + hydrogen atom, [H]", "bond_dissociation_enthalpy_kcal_per_mol": 96.5}
{"bond": "N-H", "radicals_formed": "C1[N]C2COC2O1 + hydrogen atom, [H]", "bond_dissociation_enthalpy_kcal_per_mol": 95.4}

C1NC2COCC12:

{"bond": "C-H", "radicals_formed": "C1NC2COC[C]12 + hydrogen atom, [H]", "bond_dissociation_enthalpy_kcal_per_mol": 105.7}
{"bond": "C-H", "radicals_formed": "C1OCC2CN[C]12 + hydrogen atom, [H]", "bond_dissociation_enthalpy_kcal_per_mol": 99.1}
{"bond": "C-H", "radicals_formed": "[CH]1OCC2NCC12 + hydrogen atom, [H]", "bond_dissociation_enthalpy_kcal_per_mol": 94.7}
{"bond": "C-H", "radicals_formed": "[CH]1NC2COCC12 + hydrogen atom, [H]", "bond_dissociation_enthalpy_kcal_per_mol": 94.6}
{"bond": "N-H", "radicals_formed": "C1[N]C2COCC12 + hydrogen atom, [H]", "bond_dissociation_enthalpy_kcal_per_mol": 94.4}
{"bond": "C-H", "radicals_formed": "[CH]1OCC2CNC12 + hydrogen atom, [H]", "bond_dissociation_enthalpy_kcal_per_mol": 94.2}

C1NC2COCC2N1:

{"bond": "C-H", "radicals_formed": "C1N[C]2COCC2N1 + hydrogen atom, [H]", "bond_dissociation_enthalpy_kcal_per_mol": 97.0}
{"bond": "C-H", "radicals_formed": "[CH]1OCC2NCNC12 + hydrogen atom, [H]", "bond_dissociation_enthalpy_kcal_per_mol": 94.9}
{"bond": "N-H", "radicals_formed": "C1[N]C2COCC2N1 + hydrogen atom, [H]", "bond_dissociation_enthalpy_kcal_per_mol": 93.7}
{"bond": "C-H", "radicals_formed": "[CH]1NC2COCC2N1 + hydrogen atom, [H]", "bond_dissociation_enthalpy_kcal_per_mol": 93.5}

C1NC2COCC2O1:

{"bond": "C-H", "radicals_formed": "C1N[C]2COCC2O1 + hydrogen atom, [H]", "bond_dissociation_enthalpy_kcal_per_mol": 98.8}
{"bond": "C-H", "radicals_formed": "C1NC2COC[C]2O1 + hydrogen atom, [H]", "bond_dissociation_enthalpy_kcal_per_mol": 98.3}
{"bond": "C-H", "radicals_formed": "[CH]1NC2COCC2O1 + hydrogen atom, [H]", "bond_dissociation_enthalpy_kcal_per_mol": 95.5}
{"bond": "N-H", "radicals_formed": "C1[N]C2COCC2O1 + hydrogen atom, [H]", "bond_dissociation_enthalpy_kcal_per_mol": 94.3}
{"bond": "C-H", "radicals_formed": "[CH]1OCC2NCOC12 + hydrogen atom, [H]", "bond_dissociation_enthalpy_kcal_per_mol": 94.2}
{"bond": "C-H", "radicals_formed": "[CH]1OCC2OCNC12 + hydrogen atom, [H]", "bond_dissociation_enthalpy_kcal_per_mol": 94.2}